Enthalpies of isomers (computed, isolated molecules, 298.15 K)

**C15H18N2Si (±0.3 kcal/mol)**

isomer: relative enthalpy (kcal/mol)
C[Si](C)(C)c1ccc(/C=C\c2ccnnc2)cc1: 2.8
C[Si](C)(C)c1ccc(/C=C/c2ccnnc2)cc1: 0.0

**C7H8N2O (±0.5 kcal/mol)**

NCc1cc(C=O)ccn1: 28.6
CC(=O)c1cc(N)ccn1: 13.4
CC(=O)Nc1ccncc1: 10.1
Cc1ccnc(C(N)=O)c1: 0.0

**C11H20N2O2 (±0.7 kcal/mol)**

O=[N+]([O-])[C@H](C1CCCC1)N1CCCCC1: 65.5
CC[C@H]1CCC[C@](C/C=N/O)(C(C)=O)N1: 39.8
C1CC[C@H]2NCN[C@H]3COCC[C@@]23OC1: 27.8
CCO[C@]1(C)CC[C@H]2CN(C(N)=O)[C@H]2C1: 9.1
CC(=O)NN1CC[C@H](C(C)(C)C)CC1=O: 0.0

**C14H14F2 (±0.7 kcal/mol)**

FC(F)/C=C/C=C/C=C/Cc1ccccc1: 15.9
Cc1ccc([C@@H]2C=C[C@@H](C(F)F)C=C2)cc1: 0.0

**C11H14N4O3S2 (±0.3 kcal/mol)**

O=C(N[C@H]1CS[C@@H](C(=O)Oc2ccn[nH]2)C1)N[C@H]1CS1: 0.9
O=C(N[C@H]1CS[C@H](C(=O)Oc2ccn[nH]2)C1)N[C@@H]1CS1: 0.7
O=C(N[C@H]1CS[C@H](C(=O)Oc2ccn[nH]2)C1)N[C@H]1CS1: 0.2
O=C(N[C@H]1CS[C@@H](C(=O)Oc2ccn[nH]2)C1)N[C@@H]1CS1: 0.0

**C11H24N4O2S (±0.3 kcal/mol)**

CN[C@H](O)N(N)[C@H]1C[C@H](/C=N\O)CS[C@H]1C(C)C: 1.8
CN[C@H](O)N(N)[C@H]1C[C@@H](/C=N/O)CS[C@H]1C(C)C: 0.3
CN[C@H](O)N(N)[C@H]1C[C@H](/C=N/O)CS[C@H]1C(C)C: 0.0

**C10H15NO2 (±0.2 kcal/mol)**

COC/C=C/C=C\C=C/NC(C)=O: 2.0
COC/C=C/C=C\C=C\NC(C)=O: 1.4
COC/C=C/C=C/C=C\NC(C)=O: 0.7
COC/C=C/C=C/C=C/NC(C)=O: 0.0

**C6H11NO4 (±0.5 kcal/mol)**

CN(C)COC(=O)[C@H](O)C=O: 34.5
CC(=O)[C@H](O)C(=O)OCCN: 19.3
CC[C@H](O)C(=O)OCC(N)=O: 1.2
CCCOC(=O)[C@H](O)C(N)=O: 0.0